## Bonds broken and formed, calculated (gas phase, 298.15 K, bond dissociation enthalpies in kcal/mol, machine-learned potential, ±0.5 kcal/mol)

NC(=O)c1cnc(Br)cn1 + C (methane) -> CC(=O)c1cnc(Br)cn1 + N (ammonia): ΔH 13.5 kcal/mol
  broken: C-N in NC(=O)c1cnc(Br)cn1 105.0, C-H in C (methane) 104.7
  formed: C-C in CC(=O)c1cnc(Br)cn1 89.0, N-H in N (ammonia) 107.2